## Reaction enthalpies from bond strengths (computed, gas phase, 298.15 K, bond dissociation enthalpies in kcal/mol, ±0.5 kcal/mol)

CC(=O)OC1CCCC(C(F)(F)F)O1 + Cl -> CC(=O)OC1CC(Cl)CC(C(F)(F)F)O1 + [H][H]: ΔH 13.9 kcal/mol
  broken: C-H in CC(=O)OC1CCCC(C(F)(F)F)O1 99.3, Cl-H in Cl 103.0
  formed: C-Cl in CC(=O)OC1CC(Cl)CC(C(F)(F)F)O1 84.3, H-H in [H][H] 104.1

O=C(O)CC(=S)CCc1ccccc1 + OO -> OC(=S)CCc1ccccc1 + O=C(O)CO: ΔH -64.9 kcal/mol
  broken: C-C in O=C(O)CC(=S)CCc1ccccc1 79.0, O-O in OO 50.1
  formed: C-O in OC(=S)CCc1ccccc1 103.4, C-O in O=C(O)CO 90.6

COc1cc(C(C)(C)C)n[nH]1 + [H][H] -> CC(C)(C)c1cc(O)[nH]n1 + C: ΔH -21.7 kcal/mol
  broken: O-C in COc1cc(C(C)(C)C)n[nH]1 53.7, H-H in [H][H] 104.1
  formed: O-H in CC(C)(C)c1cc(O)[nH]n1 74.8, C-H in C 104.7

COC(=O)C(C)(C)CC(N)=O + C -> COC(C)=O + CC(C)CC(N)=O: ΔH 5.0 kcal/mol
  broken: C-C in COC(=O)C(C)(C)CC(N)=O 92.0, C-H in C 104.7
  formed: C-C in COC(C)=O 94.5, C-H in CC(C)CC(N)=O 97.2

CC(C)c1ccon1 + BrBr -> CC(CBr)c1ccon1 + Br: ΔH -10.3 kcal/mol
  broken: C-H in CC(C)c1ccon1 102.1, Br-Br in BrBr 46.0
  formed: C-Br in CC(CBr)c1ccon1 71.2, H-Br in Br 87.2